Calculated positions (Å) and forces (eV/Å, ±0.009), distorted molecules. Atoms in the order of the SMILES, hydrogens last

## CCC(=O)[C@H](O)CC(C)=O

Energy above the relaxed shape: 1.688 eV

atom x y z Fx Fy Fz
C1 0.977 -2.778 1.474 1.522 -0.500 1.825
C2 -0.005 -1.636 1.505 -0.974 -0.253 -5.763
C3 0.445 -0.331 0.733 3.477 -2.636 3.337
O4 1.638 -0.363 0.378 -2.245 1.139 -0.658
C5 -0.392 0.908 0.945 1.718 0.837 -1.620
O6 -1.705 0.558 1.206 0.124 1.166 1.283
C7 -0.114 1.807 -0.336 1.630 -2.246 1.272
C8 -0.534 1.017 -1.596 3.526 7.456 0.710
C9 -0.090 1.740 -2.842 -0.004 -5.162 -1.125
O10 -1.242 0.124 -1.517 -3.707 -5.652 -0.071
H11 1.904 -2.495 2.110 -1.254 -0.530 -1.232
H12 1.307 -3.082 0.457 -0.283 0.405 0.783
H13 0.526 -3.674 2.005 0.437 0.972 -0.759
H14 -0.872 -1.961 0.827 0.639 0.196 0.963
H15 -0.463 -1.424 2.385 -0.968 0.716 2.716
H16 0.017 1.449 1.810 -0.113 -0.370 -0.102
H17 -1.971 0.205 0.390 -1.159 -0.934 -1.615
H18 -0.672 2.684 -0.198 -0.725 1.416 -0.341
H19 1.010 2.030 -0.375 -1.644 -0.200 0.086
H20 0.934 1.464 -3.005 0.936 0.297 0.296
H21 -0.540 1.160 -3.673 -0.382 1.163 0.093
H22 -0.194 2.749 -2.787 -0.547 2.720 -0.080

## C=NC(=O)CCc1ccccc1

Energy above the relaxed shape: 0.943 eV

atom x y z Fx Fy Fz
C1 -1.494 2.101 0.498 0.456 -2.731 1.313
N2 -2.344 1.243 0.047 0.690 2.847 -0.400
C3 -2.255 -0.106 0.194 -1.145 -0.931 3.044
O4 -2.575 -0.661 1.250 0.439 0.542 -0.951
C5 -1.902 -0.852 -0.981 1.896 -2.150 -4.054
C6 -0.617 -1.756 -0.784 -0.712 2.634 4.605
C7 0.517 -0.849 -0.201 -1.393 -1.675 -2.469
C8 0.852 -0.772 1.099 -0.714 -0.031 3.357
C9 1.823 0.137 1.543 1.161 -0.623 0.751
C10 2.582 0.854 0.600 0.045 0.260 1.543
C11 2.251 0.740 -0.728 0.501 1.068 -1.653
C12 1.214 -0.102 -1.106 0.207 0.974 -2.106
H13 -1.598 3.171 0.391 -0.283 -0.031 -0.238
H14 -0.649 1.682 1.157 -0.886 0.960 -1.109
H15 -2.637 -1.583 -1.371 -0.278 0.691 0.714
H16 -1.669 -0.217 -1.860 -0.321 0.080 0.628
H17 -0.297 -2.266 -1.620 0.361 -0.949 -1.822
H18 -0.908 -2.416 0.049 0.265 -0.284 -0.567
H19 0.234 -1.335 1.850 0.855 0.500 -0.744
H20 2.134 0.132 2.627 -0.585 0.219 -1.315
H21 3.386 1.522 0.949 -0.489 -0.431 -0.319
H22 2.778 1.376 -1.497 -0.618 -0.935 0.935
H23 0.874 -0.127 -2.168 0.545 -0.003 0.855

## COCN(C=O)CC#N

Energy above the relaxed shape: 3.790 eV

atom x y z Fx Fy Fz
C1 -0.020 2.156 0.805 -3.135 -1.977 -2.131
O2 1.006 1.246 0.473 -0.259 0.262 -2.306
C3 0.646 0.515 -0.769 0.350 -1.964 8.073
N4 -0.336 -0.408 -0.338 4.748 -4.722 2.500
C5 -1.546 -0.540 -0.716 -6.498 1.218 -0.411
O6 -2.498 -1.271 -0.292 3.185 1.067 -1.098
C7 0.305 -1.643 0.570 -6.067 -2.207 -8.440
C8 1.268 -2.414 -0.279 -12.730 9.404 8.798
N9 2.036 -2.975 -0.733 11.834 -8.682 -7.430
H10 -0.891 1.633 1.318 0.429 0.052 -1.338
H11 -0.432 2.827 -0.044 0.980 -1.099 1.276
H12 0.267 2.653 1.616 1.919 2.811 2.733
H13 1.501 0.045 -1.028 2.658 -1.328 -1.226
H14 0.205 1.043 -1.414 -2.702 4.799 -5.276
H15 -1.805 0.375 -1.350 -0.034 -1.082 0.068
H16 -0.714 -2.126 0.779 1.852 -0.062 -0.052
H17 0.639 -1.144 1.288 3.470 3.510 6.260